Conformers of CC(C)[C@H]1C=C[C@@H](c2ccco2)C=C1, computed (gas phase, atoms numbered as in the SMILES, hydrogens last, ±0.4 kJ/mol)

conformer	shape	relative energy (kJ/mol)
1	C1-C2-C4-C5 169°; C6-C7-C8-C9 105°	0.0
2	C1-C2-C4-C5 -66°; C6-C7-C8-C9 -117°	1.2
3	C1-C2-C4-C5 57°; C6-C7-C8-C9 -118°	4.7
4	C1-C2-C4-C5 179°; C6-C7-C8-C9 63°	8.3